**Proton affinities (computed, gas phase, 298.15 K, ±0.02 eV)**

**O=Cc1ccnc(O)c1**

| ion formed | atom | proton affinity (eV) |
| --- | --- | --- |
| O=Cc1cc[nH+]c(O)c1 | N | 9.226 |
| Oc1cc(C=[OH+])ccn1 | O | 8.192 |
| O=Cc1ccnc([OH2+])c1 | O | 7.442 |

**Oc1cc(Br)ccn1**

| ion formed | atom | proton affinity (eV) |
| --- | --- | --- |
| Oc1cc(Br)cc[nH+]1 | N | 9.337 |
| [OH2+]c1cc(Br)ccn1 | O | 7.468 |

**Oc1cc(CF)ccn1**

| ion formed | atom | proton affinity (eV) |
| --- | --- | --- |
| Oc1cc(CF)cc[nH+]1 | N | 9.491 |
| [OH2+]c1cc(CF)ccn1 | O | 7.634 |

**Oc1cc(S)ccn1**

| ion formed | atom | proton affinity (eV) |
| --- | --- | --- |
| Oc1cc(S)cc[nH+]1 | N | 9.556 |
| [OH2+]c1cc(S)ccn1 | O | 7.627 |

**C#CCPC**

| ion formed | atom | proton affinity (eV) |
| --- | --- | --- |
| C#CC[PH2+]C | P | 9.267 |

**C#CCPC(C)C**

| ion formed | atom | proton affinity (eV) |
| --- | --- | --- |
| C#CC[PH2+]C(C)C | P | 9.429 |

**C#CCPC=C**

| ion formed | atom | proton affinity (eV) |
| --- | --- | --- |
| C#CC[PH2+]C=C | P | 9.198 |

**C#CCPCCO**

| ion formed | atom | proton affinity (eV) |
| --- | --- | --- |
| C#CC[PH2+]CCO | P | 9.474 |